Bonds broken and formed, computed (gas phase, 298.15 K, bond dissociation enthalpies in kcal/mol, ±0.5 kcal/mol):

CSCC(=O)SC + Cl -> CSCC(=O)SCCl + [H][H]: ΔH 18.9 kcal/mol
  broken: C-H in CSCC(=O)SC 95.5, Cl-H in Cl 103.0
  formed: C-Cl in CSCC(=O)SCCl 75.5, H-H in [H][H] 104.1